Bond dissociation enthalpies of NC(O)CF (computed, gas phase, 298.15 K, from a machine-learned potential, ±0.4 kcal/mol):

| bond | radicals formed | bond dissociation enthalpy (kcal/mol) |
| --- | --- | --- |
| C-N | [NH2] + O[CH]CF | 88.9 |
| C-O | N[CH]CF + [OH] | 93.1 |
| C-C | N[CH]O + [CH2]F | 89.6 |
| C-F | [CH2]C(N)O + [F] | 114.2 |
| N-H | [NH]C(O)CF + [H] | 102.7 |
| C-H | N[C](O)CF + [H] | 94.5 |
| O-H | NC([O])CF + [H] | 108.3 |
| C-H | NC(O)[CH]F + [H] | 101.7 |